Enthalpies of homolysis (calculated, isolated molecules, 298.15 K, from a machine-learned potential, ±1.9 kJ/mol):

**C=CC(=C)COC**

bond: radicals formed | enthalpy of homolysis (kJ/mol)
C-O: [CH2]C(=C)C=C + methoxy radical, C[O] | 306.6
C-H: C=CC(=C)[CH]OC + hydrogen atom, [H] | 348.4
C-O: C=CC(=C)C[O] + methyl radical, [CH3] | 349.4
C-C: C=[C]C=C + [CH2]OC | 366.4
C-H: [CH2]OCC(=C)C=C + hydrogen atom, [H] | 403.4
C-H: C=[C]C(=C)COC + hydrogen atom, [H] | 426.1
C-H: [CH]=CC(=C)COC + hydrogen atom, [H] | 463.2
C-H: [CH]=C(C=C)COC + hydrogen atom, [H] | 471.5
C-C: vinyl radical, [CH]=C + C=[C]COC | 477.2

**CCc1cocc1SC**

C-S: CCc1cocc1[S] + methyl radical, [CH3] | 267.2
C-C: methyl radical, [CH3] + [CH2]c1cocc1SC | 327.2
C-H: C[CH]c1cocc1SC + hydrogen atom, [H] | 370.5
C-S: CCc1[c]coc1 + C[S] | 389.1
C-H: [CH2]Sc1cocc1CC + hydrogen atom, [H] | 395.9
C-H: [CH2]Cc1cocc1SC + hydrogen atom, [H] | 427.6
C-C: ethyl radical, [CH2]C + CSc1[c]coc1 | 463.2
C-H: CCc1[c]occ1SC + hydrogen atom, [H] | 498.8
C-H: CCc1co[c]c1SC + hydrogen atom, [H] | 502.5

**NC1CCC(F)C1=O**

C-H: N[C]1CCC(F)C1=O + hydrogen atom, [H] | 301.2
C-N: amino radical, [NH2] + O=C1[CH]CCC1F | 322.4
C-H: NC1CC[C](F)C1=O + hydrogen atom, [H] | 365.6
C-H: NC1C[CH]C(F)C1=O + hydrogen atom, [H] | 413.3
C-H: NC1[CH]CC(F)C1=O + hydrogen atom, [H] | 413.7
N-H: [NH]C1CCC(F)C1=O + hydrogen atom, [H] | 418.6
C-F: NC1CC[CH]C1=O + fluorine atom, [F] | 420.8

**NNC1CNCNC1**

N-N: amino radical, [NH2] + [NH]C1CNCNC1 | 266.7
C-N: [NH]N + [CH]1CNCNC1 | 286.0
N-H: N[N]C1CNCNC1 + hydrogen atom, [H] | 330.7
N-H: [NH]NC1CNCNC1 + hydrogen atom, [H] | 341.3
C-H: NNC1[CH]NCNC1 + hydrogen atom, [H] | 386.2
C-H: NN[C]1CNCNC1 + hydrogen atom, [H] | 387.5
C-H: NNC1CN[CH]NC1 + hydrogen atom, [H] | 389.3
N-H: NNC1C[N]CNC1 + hydrogen atom, [H] | 403.2